Computed geometry (isolated molecules, Å, at the energy minimum)

17
C6H6N2O3
H -1.60 -1.12 -0.98
N 0.96 0.61 0.09
H 1.53 1.06 0.78
N 2.34 1.20 -1.78
O -0.03 0.35 2.63
H 0.13 -0.33 -2.93
O 2.50 1.13 -2.99
H -1.83 -1.97 1.65
C 1.19 0.56 -1.24
H -2.76 -0.49 1.40
C -0.67 -0.17 1.73
C -0.20 -0.07 0.35
C 0.19 -0.14 -1.87
H -2.18 -0.91 3.04
C -0.70 -0.55 -0.86
C -1.95 -0.93 1.98
O 3.08 1.78 -0.99

Structure: CC(=O)c1ccc([N+](=O)[O-])[nH]1

24
C8H12N2O2
C 0.06 -1.12 -0.52
C -0.03 0.08 0.38
O -0.19 4.40 1.59
H 0.87 -2.42 1.01
H 0.09 -3.26 -0.33
C 0.03 -2.39 0.32
C -1.13 -1.12 -1.48
C 1.36 -1.07 -1.32
H -1.08 -2.00 -2.13
C -0.17 1.56 2.10
H 1.44 -1.95 -1.96
H 0.03 1.64 -1.08
H -0.15 -0.64 2.45
H -1.14 -0.24 -2.12
N -0.02 1.35 -0.12
H -2.07 -1.15 -0.94
H 1.41 -0.19 -1.96
H -0.89 -2.46 0.90
N -0.12 3.63 0.64
O -0.05 3.97 -0.54
H -0.25 2.00 3.08
H 2.23 -1.05 -0.65
C -0.11 2.24 0.91
C -0.12 0.19 1.76

Structure: CC(C)(C)c1ccc([N+](=O)[O-])[nH]1

20
C8H10N2
C 0.67 -1.46 0.94
H 1.16 -2.35 0.58
H -1.68 0.69 -1.60
H -0.77 1.36 0.67
C 0.21 -0.43 0.14
C 1.08 0.98 -1.73
H 0.77 -1.14 -1.73
H -1.08 -0.13 -3.04
C -1.14 -0.19 -1.95
H 0.59 -1.71 3.17
C 0.26 -0.26 -1.34
H 1.17 1.05 -2.81
H 0.60 1.89 -1.38
C 0.37 -1.14 2.29
C -0.26 0.09 2.27
C -0.77 0.87 3.34
H -1.72 -1.08 -1.69
N -1.19 1.53 4.19
N -0.35 0.50 0.96
H 2.08 0.94 -1.30

Structure: CC(C)c1ccc(C#N)[nH]1

17
C7H8N2
C 0.55 -1.15 -1.00
C 2.47 1.93 -0.89
C 1.55 -0.33 -1.57
C 0.04 -0.51 0.11
H -3.04 -0.32 1.66
C -1.04 -0.90 1.05
H -2.69 -0.02 -0.05
C 1.63 0.80 -0.78
N 3.15 2.87 -0.96
H -1.32 -1.93 0.83
H -2.02 1.04 1.19
N 0.71 0.68 0.23
H -0.66 -0.90 2.07
C -2.27 0.00 0.96
H 0.22 -2.11 -1.36
H 0.56 1.36 0.95
H 2.16 -0.53 -2.44

Structure: CCc1ccc(C#N)[nH]1

19
C7H11N
C 2.57 -1.40 -0.55
C 1.12 -1.11 -0.47
C -1.33 1.99 1.39
H 3.10 -1.07 0.34
H 0.06 -3.00 -0.76
C -1.51 1.42 -0.01
N 0.64 0.16 -0.26
H 3.03 -0.92 -1.42
C -1.14 -1.13 -0.45
H -1.23 2.18 -0.75
H -2.56 1.20 -0.19
H -2.17 -1.45 -0.49
H 1.22 0.97 -0.15
H -1.64 1.26 2.14
C 0.02 -1.93 -0.59
H 2.73 -2.47 -0.65
C -0.73 0.17 -0.25
H -0.28 2.24 1.58
H -1.91 2.90 1.52

Structure: CCc1ccc(C)[nH]1